Conformers (calculated, gas phase, atoms numbered as in the SMILES, hydrogens last, from a machine-learned potential, ±0.004 eV):

CC(=O)O/C=N/C(=O)CC(C)(C)C:

{"conformer": "1", "shape": "C1-C2-O4-C5 -177°; C2-O4-C5-N6 -175°; C5-N6-C7-O8 45°; N6-C7-C9-C10 178°; C7-C9-C10-C11 -178°", "relative_energy_ev": 0.000}
{"conformer": "2", "shape": "C1-C2-O4-C5 176°; C2-O4-C5-N6 172°; C5-N6-C7-O8 -49°; N6-C7-C9-C10 97°; C7-C9-C10-C11 -56°", "relative_energy_ev": 0.005}
{"conformer": "3", "shape": "C1-C2-O4-C5 175°; C2-O4-C5-N6 172°; C5-N6-C7-O8 -49°; N6-C7-C9-C10 -105°; C7-C9-C10-C11 55°", "relative_energy_ev": 0.014}
{"conformer": "4", "shape": "C1-C2-O4-C5 -180°; C2-O4-C5-N6 -180°; C5-N6-C7-O8 -1°; N6-C7-C9-C10 -180°; C7-C9-C10-C11 -180°", "relative_energy_ev": 0.045}

CC(=O)O/C=N\C(=O)CC(C)(C)C:

{"conformer": "1", "shape": "C1-C2-O4-C5 178°; C2-O4-C5-N6 -178°; C5-N6-C7-O8 86°; N6-C7-C9-C10 -179°; C7-C9-C10-C11 63°", "relative_energy_ev": 0.000}
{"conformer": "2", "shape": "C1-C2-O4-C5 -179°; C2-O4-C5-N6 -177°; C5-N6-C7-O8 89°; N6-C7-C9-C10 173°; C7-C9-C10-C11 -177°", "relative_energy_ev": 0.001}
{"conformer": "3", "shape": "C1-C2-O4-C5 -179°; C2-O4-C5-N6 177°; C5-N6-C7-O8 -83°; N6-C7-C9-C10 98°; C7-C9-C10-C11 65°", "relative_energy_ev": 0.016}
{"conformer": "4", "shape": "C1-C2-O4-C5 178°; C2-O4-C5-N6 179°; C5-N6-C7-O8 91°; N6-C7-C9-C10 -92°; C7-C9-C10-C11 180°", "relative_energy_ev": 0.016}
{"conformer": "5", "shape": "C1-C2-O4-C5 -179°; C2-O4-C5-N6 180°; C5-N6-C7-O8 -65°; N6-C7-C9-C10 -97°; C7-C9-C10-C11 66°", "relative_energy_ev": 0.029}

CC(=O)O/C=N/C(=O)CC1CCC1:

{"conformer": "1", "shape": "C1-C2-O4-C5 179°; C2-O4-C5-N6 175°; C5-N6-C7-O8 -46°; N6-C7-C9-C10 -171°; C7-C9-C10-C11 174°", "relative_energy_ev": 0.000}
{"conformer": "2", "shape": "C1-C2-O4-C5 178°; C2-O4-C5-N6 175°; C5-N6-C7-O8 -46°; N6-C7-C9-C10 176°; C7-C9-C10-C11 -71°", "relative_energy_ev": 0.003}
{"conformer": "3", "shape": "C1-C2-O4-C5 175°; C2-O4-C5-N6 173°; C5-N6-C7-O8 -51°; N6-C7-C9-C10 -62°; C7-C9-C10-C11 -167°", "relative_energy_ev": 0.008}
{"conformer": "4", "shape": "C1-C2-O4-C5 -177°; C2-O4-C5-N6 -175°; C5-N6-C7-O8 44°; N6-C7-C9-C10 175°; C7-C9-C10-C11 -173°", "relative_energy_ev": 0.033}
{"conformer": "5", "shape": "C1-C2-O4-C5 -177°; C2-O4-C5-N6 -174°; C5-N6-C7-O8 49°; N6-C7-C9-C10 60°; C7-C9-C10-C11 164°", "relative_energy_ev": 0.038}

CC(=O)O/C=N\C(=O)CC1CCC1:

{"conformer": "1", "shape": "C1-C2-O4-C5 179°; C2-O4-C5-N6 -178°; C5-N6-C7-O8 90°; N6-C7-C9-C10 177°; C7-C9-C10-C11 -174°", "relative_energy_ev": 0.000}
{"conformer": "2", "shape": "C1-C2-O4-C5 -179°; C2-O4-C5-N6 -176°; C5-N6-C7-O8 90°; N6-C7-C9-C10 170°; C7-C9-C10-C11 -68°", "relative_energy_ev": 0.000}
{"conformer": "3", "shape": "C1-C2-O4-C5 180°; C2-O4-C5-N6 -178°; C5-N6-C7-O8 88°; N6-C7-C9-C10 -168°; C7-C9-C10-C11 71°", "relative_energy_ev": 0.008}
{"conformer": "4", "shape": "C1-C2-O4-C5 176°; C2-O4-C5-N6 177°; C5-N6-C7-O8 79°; N6-C7-C9-C10 77°; C7-C9-C10-C11 173°", "relative_energy_ev": 0.011}
{"conformer": "5", "shape": "C1-C2-O4-C5 -179°; C2-O4-C5-N6 -179°; C5-N6-C7-O8 -72°; N6-C7-C9-C10 -52°; C7-C9-C10-C11 -171°", "relative_energy_ev": 0.022}

CC(=O)O/C=N/C(=O)CC=O:

{"conformer": "1", "shape": "C1-C2-O4-C5 -179°; C2-O4-C5-N6 180°; C5-N6-C7-O8 -61°; N6-C7-C9-C10 -74°; C7-C9-C10-O11 -3°", "relative_energy_ev": 0.000}
{"conformer": "2", "shape": "C1-C2-O4-C5 -178°; C2-O4-C5-N6 -176°; C5-N6-C7-O8 45°; N6-C7-C9-C10 175°; C7-C9-C10-O11 -132°", "relative_energy_ev": 0.029}
{"conformer": "3", "shape": "C1-C2-O4-C5 -179°; C2-O4-C5-N6 -177°; C5-N6-C7-O8 40°; N6-C7-C9-C10 46°; C7-C9-C10-O11 121°", "relative_energy_ev": 0.051}

18
CC(=O)O/C=N/C(=O)CC=O conformer 1, 0.000 eV
C -1.1099 -2.1605 2.9507
C -0.8880 -1.9281 1.4930
O -1.3879 -2.5185 0.5830
O 0.0131 -0.8918 1.3238
C 0.3074 -0.5318 0.0483
N 1.1244 0.4114 -0.1225
C 1.4499 0.7171 -1.4564
O 1.9664 -0.0668 -2.2127
C 1.1509 2.1478 -1.8287
C -0.3301 2.3772 -2.0010
O -1.1613 1.5083 -1.9122
H -1.5378 -1.2640 3.3951
H -1.7782 -3.0028 3.0839
H -0.1561 -2.3467 3.4389
H -0.2074 -1.0886 -0.7272
H 1.5153 2.8290 -1.0579
H 1.6497 2.3935 -2.7666
H -0.6205 3.4155 -2.2315

18
CC(=O)O/C=N/C(=O)CC=O conformer 2, 0.029 eV
C 1.6114 -0.6135 -3.7317
C 1.5659 -0.8283 -2.2563
O 2.2024 -1.6091 -1.6160
O 0.6389 0.0363 -1.6923
C 0.4965 -0.0071 -0.3473
N -0.3985 0.7124 0.1781
C -0.4372 0.6745 1.5898
O 0.5474 0.7392 2.2867
C -1.8417 0.6147 2.1336
C -1.8721 0.4581 3.6316
O -2.5620 -0.3593 4.1889
H 1.8820 0.4198 -3.9376
H 0.6222 -0.7844 -4.1513
H 2.3333 -1.2905 -4.1721
H 1.1754 -0.6721 0.1776
H -2.3333 1.5528 1.8597
H -2.4008 -0.1895 1.6576
H -1.2298 1.1461 4.2009

18
CC(=O)O/C=N/C(=O)CC=O conformer 3, 0.051 eV
C -2.0232 1.0914 3.0782
C -1.7062 1.2416 1.6286
O -2.3423 1.8194 0.8013
O -0.5147 0.5850 1.3457
C -0.0727 0.6405 0.0698
N 0.9746 -0.0035 -0.2258
C 1.4069 0.1686 -1.5659
O 1.3788 1.2251 -2.1456
C 1.9826 -1.0889 -2.1721
C 1.1361 -2.3128 -1.9151
O 0.6722 -2.9885 -2.7992
H -2.9311 1.6370 3.3056
H -2.1464 0.0357 3.3109
H -1.1917 1.4652 3.6712
H -0.6655 1.2431 -0.6115
H 2.1300 -0.9446 -3.2374
H 2.9476 -1.2523 -1.6826
H 0.9651 -2.5619 -0.8562

CC(=O)O/C=N/C(=O)C[S@@](C)=O:

{"conformer": "1", "shape": "C1-C2-O4-C5 -176°; C2-O4-C5-N6 -176°; C5-N6-C7-O8 -70°; N6-C7-C9-S10 -97°; C7-C9-S10-C11 -72°", "relative_energy_ev": 0.000}
{"conformer": "2", "shape": "C1-C2-O4-C5 174°; C2-O4-C5-N6 176°; C5-N6-C7-O8 54°; N6-C7-C9-S10 64°; C7-C9-S10-C11 -89°", "relative_energy_ev": 0.086}
{"conformer": "3", "shape": "C1-C2-O4-C5 -175°; C2-O4-C5-N6 -178°; C5-N6-C7-O8 -61°; N6-C7-C9-S10 -48°; C7-C9-S10-C11 -163°", "relative_energy_ev": 0.088}
{"conformer": "4", "shape": "C1-C2-O4-C5 178°; C2-O4-C5-N6 175°; C5-N6-C7-O8 -46°; N6-C7-C9-S10 92°; C7-C9-S10-C11 76°", "relative_energy_ev": 0.096}
{"conformer": "5", "shape": "C1-C2-O4-C5 -177°; C2-O4-C5-N6 -175°; C5-N6-C7-O8 45°; N6-C7-C9-S10 166°; C7-C9-S10-C11 74°", "relative_energy_ev": 0.107}